Molecules relaxed and distorted: computed positions (Å); atoms in the order of the SMILES, hydrogens last

N#CC[C@H](O)[C@@H](O)F

5.008 eV higher:
{"atoms": ["N", "C", "C", "C", "O", "C", "O", "F", "H", "H", "H", "H", "H", "H"],
 "positions": [[1.372, -2.508, 1.253], [0.747, -1.41, 1.33], [0.074, -0.308, 1.351], [0.41, 0.475, -0.081], [-0.441, 1.738, 0.154], [-0.205, -0.278, -1.324], [-1.365, -0.226, -1.374], [0.354, 0.603, -2.129], [-1.003, -0.591, 1.497], [0.152, 0.444, 2.074], [1.403, 0.722, 0.03], [-0.081, 2.321, -0.675], [0.261, -1.087, -1.244], [-1.884, 0.559, -0.965]]}

Relaxed:
{"atoms": ["N", "C", "C", "C", "O", "C", "O", "F", "H", "H", "H", "H", "H", "H"],
 "positions": [[1.366, -2.527, 1.347], [0.758, -1.544, 1.344], [0.012, -0.289, 1.299], [0.345, 0.512, 0.048], [-0.382, 1.723, 0.157], [-0.087, -0.205, -1.224], [-1.444, -0.361, -1.298], [0.356, 0.599, -2.272], [-1.055, -0.506, 1.322], [0.259, 0.307, 2.175], [1.419, 0.697, -0.003], [-0.082, 2.307, -0.545], [0.378, -1.18, -1.344], [-1.841, 0.468, -1.005]]}

C=C[C@H]1C=C1C(=O)OC

0.942 eV higher:
{"atoms": ["C", "C", "C", "C", "C", "C", "O", "O", "C", "H", "H", "H", "H", "H", "H", "H", "H"],
 "positions": [[-1.912, -1.229, 2.192], [-0.706, -1.042, 1.669], [-0.2, 0.36, 1.41], [1.293, 0.628, 1.627], [0.8, 0.6, 0.374], [1.079, 0.788, -0.989], [2.216, 0.974, -1.417], [0.023, 0.395, -1.712], [0.253, 0.316, -3.179], [-2.144, -2.361, 2.405], [-2.607, -0.496, 2.412], [0.032, -1.853, 1.584], [-0.986, 1.175, 1.682], [2.101, 0.874, 2.313], [1.034, -0.277, -3.499], [-0.703, 0.091, -3.658], [0.601, 1.312, -3.427]]}

Relaxed:
{"atoms": ["C", "C", "C", "C", "C", "C", "O", "O", "C", "H", "H", "H", "H", "H", "H", "H", "H"],
 "positions": [[-1.913, -1.322, 2.227], [-0.697, -1.037, 1.76], [-0.224, 0.336, 1.487], [1.245, 0.684, 1.629], [0.801, 0.598, 0.416], [1.105, 0.666, -1.015], [2.176, 0.981, -1.469], [0.038, 0.333, -1.751], [0.266, 0.375, -3.164], [-2.22, -2.341, 2.409], [-2.63, -0.539, 2.432], [0.008, -1.835, 1.554], [-0.953, 1.115, 1.697], [2.056, 0.841, 2.314], [1.056, -0.321, -3.438], [-0.674, 0.089, -3.619], [0.556, 1.378, -3.468]]}

CC(C)C[C@](N)(O)C=O

3.049 eV higher:
{"atoms": ["C", "C", "C", "C", "C", "N", "O", "C", "O", "H", "H", "H", "H", "H", "H", "H", "H", "H", "H", "H", "H", "H"],
 "positions": [[-1.747, -0.2, 0.26], [-0.861, 0.857, 0.162], [-1.079, 1.956, 1.265], [0.506, 0.404, 0.314], [1.03, -0.609, -0.81], [2.509, -0.783, -0.457], [0.663, -0.075, -2.069], [0.552, -1.949, -0.363], [0.008, -2.803, -1.256], [-1.779, -0.711, 1.242], [-2.784, 0.274, 0.309], [-1.722, -0.878, -0.442], [-1.079, 1.49, -0.736], [-2.063, 2.408, 1.216], [-0.482, 2.871, 1.278], [-0.906, 1.485, 2.163], [1.411, 1.206, 0.068], [0.826, 0.048, 1.276], [2.868, -1.266, -1.37], [2.943, 0.102, -0.488], [0.352, -0.913, -2.433], [0.683, -2.368, 0.578]]}

Relaxed:
{"atoms": ["C", "C", "C", "C", "C", "N", "O", "C", "O", "H", "H", "H", "H", "H", "H", "H", "H", "H", "H", "H", "H", "H"],
 "positions": [[-1.845, -0.224, 0.356], [-0.824, 0.899, 0.211], [-1.076, 1.972, 1.264], [0.614, 0.406, 0.335], [1.081, -0.604, -0.707], [2.511, -0.782, -0.547], [0.688, -0.186, -1.992], [0.534, -2.005, -0.448], [0.082, -2.688, -1.335], [-1.698, -0.762, 1.296], [-2.857, 0.179, 0.363], [-1.788, -0.941, -0.462], [-0.938, 1.343, -0.778], [-2.078, 2.388, 1.163], [-0.359, 2.79, 1.178], [-0.987, 1.553, 2.268], [1.286, 1.266, 0.263], [0.777, -0.028, 1.327], [2.879, -1.336, -1.311], [2.974, 0.116, -0.57], [0.384, -0.978, -2.456], [0.641, -2.376, 0.581]]}